# Effects of one substituent (computed, isolated molecules, 298.15 K, ±0.5 kcal/mol)

## Bond dissociation enthalpy

| substituent | molecule | product | bond dissociation enthalpy (kcal/mol) |
| --- | --- | --- | --- |
| H | O=CCCC(=O)C=O | [CH]=O + [CH2]CC(=O)C=O | 84.5 |
| methyl | CC(=O)CCC(=O)C=O | C[C]=O + [CH2]CC(=O)C=O | 85.1 |
| allyl | C=CCC(=O)CCC(=O)C=O | C=CC[C]=O + [CH2]CC(=O)C=O | 85.3 |
| carboxymethyl | O=CC(=O)CCC(=O)CC(=O)O | [CH2]CC(=O)C=O + O=[C]CC(=O)O | 86.7 |
| chloro | O=CC(=O)CCC(=O)Cl | [CH2]CC(=O)C=O + O=[C]Cl | 87.2 |
| carboxy | O=CC(=O)CCC(=O)C(=O)O | [CH2]CC(=O)C=O + O=[C]C(=O)O | 88.6 |

| substituent | molecule | product | bond dissociation enthalpy (kcal/mol) |
| --- | --- | --- | --- |
| tert-butyl | CC(C)(C)c1cccc(C(=O)CF)c1 | CC(C)(C)c1[c]c(C(=O)CF)ccc1 + [H] | 110.2 |
| isopropyl | CC(C)c1cccc(C(=O)CF)c1 | CC(C)c1[c]c(C(=O)CF)ccc1 + [H] | 110.9 |
| ethyl | CCc1cccc(C(=O)CF)c1 | CCc1[c]c(C(=O)CF)ccc1 + [H] | 111.5 |
| ethynyl | C#Cc1cccc(C(=O)CF)c1 | C#Cc1[c]c(C(=O)CF)ccc1 + [H] | 112.8 |
| bromo | O=C(CF)c1cccc(Br)c1 | O=C(CF)c1[c]c(Br)ccc1 + [H] | 113.0 |
| chloro | O=C(CF)c1cccc(Cl)c1 | O=C(CF)c1[c]c(Cl)ccc1 + [H] | 113.5 |
| cyano | N#Cc1cccc(C(=O)CF)c1 | N#Cc1[c]c(C(=O)CF)ccc1 + [H] | 113.7 |
| methylsulfonyl | CS(=O)(=O)c1cccc(C(=O)CF)c1 | CS(=O)(=O)c1[c]c(C(=O)CF)ccc1 + [H] | 113.9 |

## Deprotonation enthalpy

| substituent | molecule | product | deprotonation enthalpy (kcal/mol) |
| --- | --- | --- | --- |
| nitro | O=[N+]([O-])CO | O=[N+]([O-])[CH-]O | 348.9 |
| formyl | O=CCO | O=C[CH-]O | 360.3 |
| acetyl | CC(=O)CO | CC(=O)[CH-]O | 363.1 |
| carboxy | O=C(O)CO | O=C(O)[CH-]O | 368.9 |
| methylsulfonyl | CS(=O)(=O)CO | CS(=O)(=O)[CH-]O | 370.8 |
| cyano | N#CCO | N#C[CH-]O | 374.5 |
| carbamoyl | NC(=O)CO | NC(=O)[CH-]O | 375.0 |
| methylsulfinyl | CS(=O)CO | CS(=O)[CH-]O | 378.0 |